Bonds broken and formed (computed, isolated molecules, 298.15 K, bond dissociation enthalpies in kcal/mol, ±0.5 kcal/mol):

CSCCCNC(C)=O + methane, C → CCCCSC + acetamide, CC(N)=O; broken C-N in CSCCCNC(C)=O 96.8, C-H in methane, C 104.7; formed C-C in CCCCSC 89.3, N-H in acetamide, CC(N)=O 111.6; ΔH 201.5 - 200.9 = 0.6 kcal/mol